Computed enthalpies of isomers (gas phase, 298.15 K, ±0.2 kcal/mol):

C7H8F2O2S

isomer: relative enthalpy (kcal/mol)
C=C/C=C(/C(=O)[S@@](C)=O)C(F)F: 0.0
C=C/C=C(\C(=O)[S@@](C)=O)C(F)F: 0.5

C8H11NO3

CC(=O)O[C@@H]1C[C@@H]1/C=C\C(N)=O: 0.0
CC(=O)O[C@@H]1C[C@@H]1/C=C/C(N)=O: 0.1
CC(=O)O[C@@H]1C[C@H]1/C=C\C(N)=O: 0.3
CC(=O)O[C@@H]1C[C@H]1/C=C/C(N)=O: 0.8

C17H28N2O2

CC[C@@](C)(CCCc1cnccn1)[C@@H]1C[C@H](O)[C@H]1CCO: 0.0
CC[C@@](C)(CCCc1cnccn1)[C@H]1C[C@@H](O)[C@@H]1CCO: 4.4
CC[C@@](C)(CCCc1cnccn1)[C@@H]1C[C@H](O)[C@@H]1CCO: 8.9
CC[C@@](C)(CCCc1cnccn1)[C@@H]1C[C@@H](O)[C@@H]1CCO: 9.4

C11H22O2Si

C=C[C@@H](OC/C=C/COC)[Si](C)(C)C: 0.0
C=C[C@@H](OC/C=C\COC)[Si](C)(C)C: 2.1